Computed enthalpies of isomers (gas phase, 298.15 K):

C6H14N2S (±0.19 kcal/mol)

isomer	ΔH relative to the lowest isomer listed (kcal/mol)
CS[C@H]1NCC[C@@H]1CN	0.3
CS[C@H]1NCC[C@H]1CN	0.0

C11H18N4O2 (±0.7 kcal/mol)

isomer	ΔH relative to the lowest isomer listed (kcal/mol)
NCOc1cnoc1CN[C@H]1CN[C@H]2CC[C@H]21	72.5
CC(=O)[C@H]1NCC[C@@H]1N(CNN)c1ccco1	51.8
CC(C)[C@H]1CC[C@H](CNC(=O)c2cnon2)N1	40.3
CC(=O)Nc1oncc1N(C)C1CCNCC1	37.0
CC(C)(CCO)c1nccnc1C(=O)CNN	33.4
NN[C@H]1CCC[C@H]1O[C@H]1CCc2nc[nH]c2O1	31.0
NNc1cccn1C(=O)O[C@H]1CCCCCN1	19.5
CCO[C@H]1CNCc2c1ccn2CNC(N)=O	0.0

C12H13FO (±0.2 kcal/mol)

isomer	ΔH relative to the lowest isomer listed (kcal/mol)
C=CO[C@H](/C=C\CF)c1ccccc1	2.0
C=CO[C@H](/C=C/CF)c1ccccc1	0.0

C16H22N6O2 (±0.3 kcal/mol)

isomer	ΔH relative to the lowest isomer listed (kcal/mol)
CC(C)[C@H]1CCN[C@@H]1Oc1ccccc1NC(=O)Nc1c[nH]nn1	0.3
CC(C)[C@H]1CCN[C@H]1Oc1ccccc1NC(=O)Nc1c[nH]nn1	0.0